**Conformers, calculated (gas phase, atoms numbered as in the SMILES, hydrogens last, from a machine-learned potential, ±0.004 eV)**

COC(=O)[C@H]1[C@@H]2CN[C@H](SCS)[C@@H](Br)[C@@]2(N)[C@H](Cl)C[C@]1(F)C#N:

conformer: shape | ΔE (eV)
1: C1-O2-C3-O4 -4°; O2-C3-C5-C6 153°; N8-C9-S10-C11 171°; C9-S10-C11-S12 -171°; S10-C11-S12-H35 -67°; C3 on C5 equatorial; C7 on C6 equatorial; C13 on C15 equatorial; N16 on C15 axial; Cl18 on C17 equatorial; F21 on C20 axial; C22 on C20 equatorial; C5 on C6 equatorial; S10 on C9 axial; Br14 on C13 axial; N16 on C15 axial; C17 on C15 equatorial | 0.000
2: C1-O2-C3-O4 -4°; O2-C3-C5-C6 157°; N8-C9-S10-C11 83°; C9-S10-C11-S12 61°; S10-C11-S12-H35 53°; hydrogen bond N16-H···N8 2.13 Å | 0.090
3: C1-O2-C3-O4 -4°; O2-C3-C5-C6 159°; N8-C9-S10-C11 -56°; C9-S10-C11-S12 -176°; S10-C11-S12-H35 63°; hydrogen bond N16-H···N8 2.13 Å | 0.112
4: C1-O2-C3-O4 2°; O2-C3-C5-C6 -48°; N8-C9-S10-C11 148°; C9-S10-C11-S12 -56°; S10-C11-S12-H35 94°; hydrogen bond N16-H···N8 2.17 Å | 0.151
5: C1-O2-C3-O4 2°; O2-C3-C5-C6 -29°; N8-C9-S10-C11 164°; C9-S10-C11-S12 176°; S10-C11-S12-H35 -66°; hydrogen bond N16-H···N8 2.13 Å | 0.201

COC(=O)[C@H]1[C@H]2CNCC[C@@H]2N[C@@H]1S(=O)(=O)N[C@H]1CN[C@H](O)C1:

1: C1-O2-C3-O4 0°; O2-C3-C5-C6 89°; N12-C13-S14-O15 -174°; C13-S14-N17-C18 -69°; S14-N17-C18-C19 102°; C5 on C6 equatorial; N12 on C11 equatorial | 0.000
2: C1-O2-C3-O4 0°; O2-C3-C5-C6 89°; N12-C13-S14-O15 -175°; C13-S14-N17-C18 -71°; S14-N17-C18-C19 103°; C5 on C6 equatorial; N12 on C11 equatorial | 0.029
3: C1-O2-C3-O4 1°; O2-C3-C5-C6 88°; N12-C13-S14-O15 -49°; C13-S14-N17-C18 68°; S14-N17-C18-C19 83°; C5 on C6 equatorial; N12 on C11 equatorial | 0.078
4: C1-O2-C3-O4 2°; O2-C3-C5-C6 83°; N12-C13-S14-O15 -67°; C13-S14-N17-C18 -90°; S14-N17-C18-C19 169°; C5 on C6 equatorial; N12 on C11 equatorial | 0.081
5: C1-O2-C3-O4 0°; O2-C3-C5-C6 -85°; N12-C13-S14-O15 -178°; C13-S14-N17-C18 -72°; S14-N17-C18-C19 100°; C5 on C6 equatorial; N12 on C11 equatorial | 0.158

COC(=O)[C@H]1[C@@H]2CNCC[C@H]2N[C@@H]1S(=O)(=O)N[C@H]1CN[C@@H](O)C1:

1: C1-O2-C3-O4 0°; O2-C3-C5-C6 76°; N12-C13-S14-O15 -51°; C13-S14-N17-C18 -150°; S14-N17-C18-C19 -180°; C5 on C6 equatorial; N12 on C11 equatorial; hydrogen bond N17-H···O22 2.14 Å | 0.000
2: C1-O2-C3-O4 -1°; O2-C3-C5-C6 78°; N12-C13-S14-O15 -48°; C13-S14-N17-C18 89°; S14-N17-C18-C19 78°; C5 on C6 equatorial; N12 on C11 equatorial | 0.045
3: C1-O2-C3-O4 0°; O2-C3-C5-C6 -55°; N12-C13-S14-O15 57°; C13-S14-N17-C18 -114°; S14-N17-C18-C19 73°; C5 on C6 equatorial; N12 on C11 equatorial | 0.052
4: C1-O2-C3-O4 0°; O2-C3-C5-C6 39°; N12-C13-S14-O15 49°; C13-S14-N17-C18 92°; S14-N17-C18-C19 84°; C5 on C6 equatorial; N12 on C11 equatorial | 0.130

COC(=O)[C@H]1[C@H]2NC[C@@H](S(C)(=O)=O)[C@H]21:

1: C1-O2-C3-O4 -7°; O2-C3-C5-C6 178°; C8-C9-S10-C11 -61° | 0.000
2: C1-O2-C3-O4 -7°; O2-C3-C5-C6 -177°; C8-C9-S10-C11 172° | 0.014
3: C1-O2-C3-O4 0°; O2-C3-C5-C6 162°; C8-C9-S10-C11 68° | 0.060
4: C1-O2-C3-O4 7°; O2-C3-C5-C6 10°; C8-C9-S10-C11 153° | 0.095
5: C1-O2-C3-O4 8°; O2-C3-C5-C6 -4°; C8-C9-S10-C11 -66° | 0.140

COC(=O)[C@H]1[C@H]2NCCCC[C@@]12SCOc1nc(Cl)cc(Cl)n1:

1: C1-O2-C3-O4 3°; O2-C3-C5-C6 150°; C11-C12-S13-C14 70°; C12-S13-C14-O15 75°; S13-C14-O15-C16 -104°; hydrogen bond N7-H···O4 2.08 Å | 0.000
2: C1-O2-C3-O4 -3°; O2-C3-C5-C6 -111°; C11-C12-S13-C14 73°; C12-S13-C14-O15 65°; S13-C14-O15-C16 -107° | 0.143
3: C1-O2-C3-O4 0°; O2-C3-C5-C6 155°; C11-C12-S13-C14 -76°; C12-S13-C14-O15 87°; S13-C14-O15-C16 -178°; hydrogen bond N7-H···O4 2.07 Å | 0.233
4: C1-O2-C3-O4 1°; O2-C3-C5-C6 71°; C11-C12-S13-C14 84°; C12-S13-C14-O15 -75°; S13-C14-O15-C16 168° | 0.258
5: C1-O2-C3-O4 1°; O2-C3-C5-C6 157°; C11-C12-S13-C14 78°; C12-S13-C14-O15 174°; S13-C14-O15-C16 180°; hydrogen bond N7-H···O4 2.10 Å | 0.306

COC(=O)[C@H]1[C@H]2OCS[C@@H]2CN1C(C)=O:

1: C1-O2-C3-O4 0°; O2-C3-C5-C6 99°; C11-N12-C13-C14 -8° | 0.000
2: C1-O2-C3-O4 4°; O2-C3-C5-C6 94°; C11-N12-C13-C14 176° | 0.046
3: C1-O2-C3-O4 -1°; O2-C3-C5-C6 -82°; C11-N12-C13-C14 178° | 0.095